Reaction enthalpies from bond strengths (computed, gas phase, 298.15 K, bond dissociation enthalpies in kJ/mol, machine-learned potential, ±1.9 kJ/mol)

COC(C)=NCS + Cl (hydrogen chloride) → COC(CCl)=NCS + [H][H] (hydrogen)
Broken: C-H in COC(C)=NCS 402.0, Cl-H in Cl (hydrogen chloride) 431.1
Formed: C-Cl in COC(CCl)=NCS 314.2, H-H in [H][H] (hydrogen) 435.4
ΔH = 833.1 - 749.6 = 83.5 kJ/mol